## Geometry and vibrations (calculated, isolated molecules, Å, at the energy minimum)

### C=C[C@@H](S/C=C/CC(C)=O)c1ccco1, C12H14O2S

29
C=C[C@@H](S/C=C/CC(C)=O)c1ccco1
C -1.402 2.137 -2.661
C -1.103 1.242 -1.722
C -2.123 0.356 -1.083
S -1.810 -1.416 -1.528
C -0.390 -1.688 -0.523
C 0.852 -1.583 -0.996
C 2.063 -1.723 -0.135
C 2.739 -0.386 0.127
C 4.077 -0.446 0.814
O 2.226 0.663 -0.193
C -2.158 0.530 0.390
C -1.274 1.060 1.275
C -1.851 0.877 2.573
C -3.035 0.251 2.372
O -3.241 0.028 1.046
H -2.418 2.274 -3.009
H -0.636 2.753 -3.108
H -0.079 1.117 -1.386
H -3.112 0.549 -1.501
H -0.565 -1.919 0.523
H 1.000 -1.323 -2.037
H 2.801 -2.398 -0.578
H 1.802 -2.149 0.838
H 4.027 -1.090 1.691
H 4.395 0.553 1.096
H 4.810 -0.882 0.134
H -0.331 1.516 1.029
H -1.443 1.177 3.522
H -3.817 -0.081 3.030

Harmonic vibrations (cm^-1): 18, 23, 44, 52, 61, 75, 94, 106, 128, 168, 211, 262, 275, 300, 321, 352, 390, 437, 459, 483, 608, 609, 616, 653, 739, 751, 782, 788, 803, 831, 873, 879, 885, 898, 936, 949, 972, 980, 983, 1030, 1030, 1046, 1104, 1106, 1143, 1179, 1188, 1204, 1206, 1228, 1263, 1289, 1317, 1323, 1330, 1351, 1398, 1425, 1455, 1465, 1474, 1486, 1542, 1628, 1674, 1690, 1772, 3031, 3045, 3073, 3074, 3116, 3143, 3147, 3162, 3165, 3172, 3237, 3256, 3266, 3291
Zero-point energy: 144.8 kcal/mol
Entropy at 298.15 K (vibrations below 60 cm^-1 counted as 60): 547.6 J/(mol K)
Rotational constants (GHz): 0.671, 0.366, 0.321

### C=C[C@@H](S/C=C/CC)C(C)(C)C, C11H20S

32
C=C[C@@H](S/C=C/CC)C(C)(C)C
C -0.922 1.115 -2.336
C 0.233 0.748 -1.781
C 0.518 0.848 -0.318
S 0.652 -0.848 0.375
C -1.003 -1.385 0.164
C -1.666 -2.058 1.108
C -3.022 -2.657 0.904
C -3.001 -4.178 1.045
C 1.784 1.668 0.030
C 3.056 1.011 -0.505
C 1.632 3.056 -0.593
C 1.893 1.825 1.546
H -1.097 1.010 -3.397
H -1.720 1.536 -1.737
H 1.013 0.315 -2.398
H -0.331 1.320 0.181
H -1.445 -1.203 -0.809
H -1.195 -2.217 2.073
H -3.714 -2.241 1.641
H -3.398 -2.378 -0.081
H -2.633 -4.470 2.029
H -2.345 -4.624 0.299
H -3.998 -4.597 0.921
H 3.918 1.630 -0.255
H 3.029 0.903 -1.589
H 3.212 0.024 -0.069
H 1.599 3.007 -1.681
H 0.713 3.537 -0.250
H 2.473 3.685 -0.303
H 2.736 2.471 1.791
H 0.988 2.280 1.953
H 2.040 0.867 2.040

Harmonic vibrations (cm^-1): 29, 42, 52, 66, 94, 114, 188, 198, 212, 232, 235, 258, 269, 287, 306, 324, 349, 366, 406, 419, 439, 445, 511, 649, 765, 768, 814, 823, 853, 914, 916, 933, 951, 954, 964, 982, 993, 1019, 1045, 1047, 1054, 1098, 1145, 1152, 1190, 1252, 1257, 1266, 1280, 1307, 1315, 1317, 1337, 1359, 1402, 1407, 1413, 1433, 1459, 1485, 1489, 1489, 1491, 1506, 1510, 1512, 1513, 1523, 1667, 1680, 3027, 3029, 3030, 3035, 3038, 3043, 3075, 3099, 3104, 3108, 3115, 3115, 3118, 3121, 3123, 3138, 3143, 3147, 3164, 3232
Zero-point energy: 178.0 kcal/mol
Entropy at 298.15 K (vibrations below 60 cm^-1 counted as 60): 523.2 J/(mol K)
Rotational constants (GHz): 1.508, 0.368, 0.330

### C=C[C@@H](S/C=C/CC)[Si](C)(C)C, C10H20SSi

32
C=C[C@@H](S/C=C/CC)[Si](C)(C)C
C 0.830 2.349 -1.252
C 1.046 1.556 -0.200
C 0.015 0.676 0.423
S 0.578 -1.050 0.511
C 0.786 -1.415 -1.192
C 0.449 -2.592 -1.725
C 0.710 -2.965 -3.151
C -0.579 -3.296 -3.899
Si -0.428 1.269 2.177
C -1.629 0.069 2.947
C -1.211 2.952 1.997
C 1.133 1.375 3.193
H -0.135 2.379 -1.742
H 1.609 2.987 -1.642
H 2.029 1.533 0.261
H -0.906 0.704 -0.168
H 1.267 -0.645 -1.787
H -0.048 -3.330 -1.103
H 1.374 -3.833 -3.180
H 1.236 -2.149 -3.649
H -1.235 -2.427 -3.937
H -0.369 -3.612 -4.920
H -1.120 -4.101 -3.403
H -1.949 0.429 3.926
H -2.518 -0.051 2.326
H -1.179 -0.916 3.077
H -1.450 3.374 2.975
H -2.138 2.895 1.423
H -0.541 3.642 1.485
H 1.821 2.117 2.787
H 0.902 1.663 4.220
H 1.650 0.415 3.221

Harmonic vibrations (cm^-1): 21, 28, 39, 69, 79, 105, 133, 138, 145, 158, 165, 174, 179, 204, 209, 232, 258, 271, 311, 320, 391, 408, 456, 597, 647, 678, 681, 703, 713, 759, 768, 787, 814, 821, 849, 866, 868, 884, 915, 921, 957, 973, 1022, 1048, 1096, 1115, 1133, 1147, 1246, 1253, 1288, 1290, 1296, 1304, 1314, 1319, 1360, 1413, 1452, 1456, 1459, 1461, 1468, 1469, 1477, 1489, 1506, 1512, 1667, 1672, 3027, 3027, 3028, 3028, 3028, 3038, 3073, 3108, 3110, 3111, 3114, 3115, 3117, 3120, 3120, 3139, 3139, 3147, 3149, 3235
Zero-point energy: 170.7 kcal/mol
Entropy at 298.15 K (vibrations below 60 cm^-1 counted as 60): 573.3 J/(mol K)
Rotational constants (GHz): 1.201, 0.316, 0.290

### C=C[C@@H](S/C=C/CC)c1ccc(N)cc1, C13H17NS

32
C=C[C@@H](S/C=C/CC)c1ccc(N)cc1
C -1.669 2.118 0.281
C -0.442 1.601 0.341
C -0.166 0.133 0.418
S 0.631 -0.459 -1.127
C -0.607 -0.062 -2.304
C -0.924 -0.889 -3.304
C -1.874 -0.566 -4.419
C -2.548 0.792 -4.320
C 0.748 -0.224 1.562
C 2.067 0.226 1.607
C 2.893 -0.087 2.676
C 2.420 -0.864 3.736
N 3.231 -1.129 4.842
C 1.101 -1.317 3.695
C 0.282 -1.001 2.619
H -2.543 1.480 0.290
H -1.829 3.185 0.231
H 0.428 2.248 0.327
H -1.106 -0.410 0.526
H -1.048 0.922 -2.213
H -0.456 -1.867 -3.336
H -2.633 -1.352 -4.461
H -1.330 -0.638 -5.366
H -3.227 0.943 -5.158
H -1.816 1.599 -4.333
H -3.126 0.879 -3.400
H 2.460 0.820 0.792
H 3.913 0.274 2.694
H 4.217 -1.117 4.641
H 2.975 -1.958 5.350
H 0.716 -1.917 4.509
H -0.738 -1.364 2.605

Harmonic vibrations (cm^-1): 26, 32, 45, 47, 74, 107, 142, 165, 181, 209, 252, 266, 277, 286, 311, 344, 385, 389, 415, 422, 518, 534, 548, 629, 645, 660, 727, 734, 784, 822, 829, 834, 841, 856, 871, 899, 931, 948, 966, 973, 984, 1012, 1033, 1044, 1091, 1106, 1112, 1140, 1148, 1193, 1200, 1242, 1261, 1286, 1295, 1306, 1318, 1325, 1349, 1361, 1380, 1419, 1455, 1474, 1484, 1507, 1514, 1557, 1633, 1657, 1666, 1674, 1680, 3020, 3039, 3047, 3065, 3112, 3120, 3141, 3147, 3163, 3168, 3170, 3172, 3185, 3187, 3236, 3566, 3668
Zero-point energy: 168.7 kcal/mol
Entropy at 298.15 K (vibrations below 60 cm^-1 counted as 60): 539.8 J/(mol K)
Rotational constants (GHz): 1.430, 0.212, 0.200